**Computed reaction energies (isolated molecules, 298.15 K, ±3 kJ/mol)**

reaction	heat of reaction (kJ/mol)
COc1csc(CCCl)n1 + hydrogen chloride, Cl → CCc1nc(OC)cs1 + chlorine, ClCl	118
CCc1nc(OC)c(Cl)s1 + hydrogen chloride, Cl → CCc1nc(OC)cs1 + chlorine, ClCl	99
CCc1nc(OCCl)cs1 + hydrogen chloride, Cl → CCc1nc(OC)cs1 + chlorine, ClCl	128
CCc1nc(S(C)(=O)=O)c([N+](=O)[O-])s1 + water, O → CCc1nc(S(C)(=O)=O)cs1 + nitric acid, O[N+](=O)[O-]	65
ethane, CC + Cc1nc(S(C)(=O)=O)cs1 → CCc1nc(S(C)(=O)=O)cs1 + methane, C	-12
CS(=O)(=O)c1csc(CCCl)n1 + hydrogen chloride, Cl → CCc1nc(S(C)(=O)=O)cs1 + chlorine, ClCl	118
CC(Cl)c1nc(S(C)(=O)=O)cs1 + hydrogen chloride, Cl → CCc1nc(S(C)(=O)=O)cs1 + chlorine, ClCl	118